A molecule relaxed and distorted: calculated positions (nm); atoms in the order of the SMILES, hydrogens last

**CC(=O)N[C@H]1C(=O)N[C@H]1C=O**

Relaxed:
atom  x (nm)   y (nm)   z (nm)
C1    -0.1747  0.2379   -0.0065
C2    -0.1217  0.1062   0.0434
O3    -0.1217  0.0750   0.1614
N4    -0.0693  0.0225   -0.0503
C5    -0.0289  -0.1098  -0.0130
C6    0.0474   -0.1811  -0.1262
O7    0.0251   -0.2000  -0.2426
N8    0.1534   -0.2076  -0.0438
C9    0.1040   -0.1264  0.0671
C10   0.1797   0.0019   0.0899
O11   0.2768   0.0327   0.0253
H12   -0.1725  0.2462   -0.1149
H13   -0.2769  0.2492   0.0289
H14   -0.1152  0.3180   0.0369
H15   -0.0761  0.0438   -0.1483
H16   -0.1107  -0.1668  0.0306
H17   0.2488   -0.2274  -0.0694
H18   0.0924   -0.1799  0.1614
H19   0.1401   0.0658   0.1703

795.9 kJ/mol higher:
atom  x (nm)   y (nm)   z (nm)
C1    -0.1737  0.2370   0.0059
C2    -0.1293  0.1106   0.0373
O3    -0.1157  0.0685   0.1754
N4    -0.0717  0.0104   -0.0464
C5    -0.0479  -0.1211  -0.0118
C6    0.0447   -0.1743  -0.1261
O7    0.0452   -0.1944  -0.2385
N8    0.1456   -0.2204  -0.0577
C9    0.0974   -0.1189  0.0835
C10   0.1783   0.0090   0.0896
O11   0.2813   0.0201   0.0298
H12   -0.1914  0.2552   -0.1022
H13   -0.2647  0.2523   0.0256
H14   -0.1074  0.3225   0.0248
H15   -0.0757  0.0367   -0.1531
H16   -0.1174  -0.1564  0.0186
H17   0.2412   -0.2269  -0.0587
H18   0.0889   -0.1799  0.1497
H19   0.1567   0.0699   0.1688